Bonds broken and formed (computed, isolated molecules, 298.15 K, bond dissociation enthalpies in kcal/mol, ±0.7 kcal/mol)

CS(=O)(=O)C1CC(Cc2ccccc2)OC1=O + water (O) → phenol (Oc1ccccc1) + CC1CC(S(C)(=O)=O)C(=O)O1: ΔH 9.4 kcal/mol
  broken: C-C in CS(=O)(=O)C1CC(Cc2ccccc2)OC1=O 105.4, O-H in water (O) 118.6
  formed: C-O in phenol (Oc1ccccc1) 111.3, C-H in CC1CC(S(C)(=O)=O)C(=O)O1 103.3